## Calculated deprotonation enthalpies of CC(C)N1CCN(S)CC1 (isolated molecules, 298.15 K, from a machine-learned potential, ±0.5 kcal/mol)

| ion formed | atom | deprotonation enthalpy (kcal/mol) |
| --- | --- | --- |
| CC(C)N1CCN([S-])CC1 | S | 352.9 |